**Proton affinities (calculated, isolated molecules, 298.15 K, machine-learned potential, ±2 kJ/mol)**

CSc1cccc(NCCc2ccccc2)c1

| ion formed | atom | proton affinity (kJ/mol) |
| --- | --- | --- |
| CSc1cccc([NH2+]CCc2ccccc2)c1 | N | 944.7 |
| C[SH+]c1cccc(NCCc2ccccc2)c1 | S | 880.5 |

CSc1cccc(NCN(C)C)c1

| ion formed | atom | proton affinity (kJ/mol) |
| --- | --- | --- |
| CSc1cccc(NC[NH+](C)C)c1 | N | 971.8 |
| CSc1cccc([NH2+]CN(C)C)c1 | N | 934.8 |
| C[SH+]c1cccc(NCN(C)C)c1 | S | 874.7 |

CSc1cccc(NCN)c1

| ion formed | atom | proton affinity (kJ/mol) |
| --- | --- | --- |
| CSc1cccc([NH2+]CN)c1 | N | 934.8 |
| CSc1cccc(NC[NH3+])c1 | N | 922.7 |
| C[SH+]c1cccc(NCN)c1 | S | 868.9 |

CSc1cccc(NCO)c1

| ion formed | atom | proton affinity (kJ/mol) |
| --- | --- | --- |
| CSc1cccc([NH2+]CO)c1 | N | 904.5 |
| C[SH+]c1cccc(NCO)c1 | S | 865.7 |

CSc1cccc(NCOC(C)=O)c1

| ion formed | atom | proton affinity (kJ/mol) |
| --- | --- | --- |
| CSc1cccc([NH2+]COC(C)=O)c1 | N | 909.5 |
| CSc1cccc(NCOC(C)=[OH+])c1 | O | 862.7 |
| C[SH+]c1cccc(NCOC(C)=O)c1 | S | 855.5 |

CSc1cccc(NCS(C)(=O)=O)c1

| ion formed | atom | proton affinity (kJ/mol) |
| --- | --- | --- |
| CSc1cccc([NH2+]CS(C)(=O)=O)c1 | N | 884.6 |
| C[SH+]c1cccc(NCS(C)(=O)=O)c1 | S | 851.9 |

Cc1cccc(NCC#N)c1

| ion formed | atom | proton affinity (kJ/mol) |
| --- | --- | --- |
| Cc1cccc([NH2+]CC#N)c1 | N | 865.8 |
| Cc1cccc(NCC#[NH+])c1 | N | 799.4 |

Cc1cccc(NCC(C)C)c1

| ion formed | atom | proton affinity (kJ/mol) |
| --- | --- | --- |
| Cc1cccc([NH2+]CC(C)C)c1 | N | 939.2 |

Cc1cccc(NCC(F)(F)F)c1

| ion formed | atom | proton affinity (kJ/mol) |
| --- | --- | --- |
| Cc1cccc([NH2+]CC(F)(F)F)c1 | N | 883.6 |

Cc1cccc(NCC2CC2)c1

| ion formed | atom | proton affinity (kJ/mol) |
| --- | --- | --- |
| Cc1cccc([NH2+]CC2CC2)c1 | N | 940.4 |

Cc1cccc(NCC=O)c1

| ion formed | atom | proton affinity (kJ/mol) |
| --- | --- | --- |
| Cc1cccc([NH2+]CC=O)c1 | N | 909.3 |

Cc1cccc(NCCN)c1

| ion formed | atom | proton affinity (kJ/mol) |
| --- | --- | --- |
| Cc1cccc([NH2+]CCN)c1 | N | 957.6 |
| Cc1cccc(NCC[NH3+])c1 | N | 941.1 |